## Geometry and vibrations, calculated (isolated molecules, Å, at the energy minimum)

### C1CCC[C@]23NCCC[C@@H]2SCNCC[C@@H]3CC1, C15H28N2S

46
C1CCC[C@]23NCCC[C@@H]2SCNCC[C@@H]3CC1
C 2.1706 -1.3401 2.5096
C 1.2809 -0.1995 3.0156
C -0.2113 -0.4211 2.7939
C -0.6630 -0.7934 1.3836
C -0.4181 0.2340 0.2643
N -0.7178 1.5820 0.7958
C -2.1252 1.8333 1.0962
C -3.0637 1.5728 -0.0747
C -2.8463 0.1618 -0.6070
C -1.3674 -0.0526 -0.9239
S -1.0516 -1.6629 -1.6916
C -0.7629 -1.0970 -3.4269
N 0.0467 0.0665 -3.6100
C 1.3058 0.1580 -2.8824
C 1.3386 0.9624 -1.5632
C 1.0788 0.2894 -0.1890
C 1.9208 -1.0015 -0.0756
C 2.8260 -1.0999 1.1527
H 1.5944 -2.2703 2.4795
H 2.9744 -1.5106 3.2284
H 1.4323 -0.0760 4.0897
H 1.5859 0.7441 2.5610
H -0.5320 -1.2364 3.4499
H -0.7443 0.4716 3.1215
H -0.2200 -1.7439 1.0863
H -1.7345 -0.9920 1.4422
H -0.4023 2.2720 0.1230
H -2.4144 1.1979 1.9363
H -2.2094 2.8650 1.4389
H -4.1023 1.7180 0.2293
H -2.8550 2.2968 -0.8692
H -3.1965 -0.5747 0.1181
H -3.4228 -0.0065 -1.5180
H -1.1085 0.6792 -1.6901
H -1.7230 -0.9273 -3.9100
H -0.2936 -1.9642 -3.8909
H -0.4886 0.9182 -3.5526
H 2.0256 0.6355 -3.5500
H 1.6591 -0.8594 -2.7189
H 0.7112 1.8527 -1.6889
H 2.3590 1.3493 -1.4927
H 1.5147 0.9934 0.5239
H 1.3001 -1.8908 -0.1669
H 2.5910 -1.0353 -0.9368
H 3.4252 -0.1850 1.2166
H 3.5335 -1.9135 0.9730

Frequencies (harmonic, cm-1): 74, 87, 119, 123, 153, 167, 188, 211, 220, 241, 266, 275, 296, 300, 330, 339, 359, 382, 386, 422, 439, 466, 483, 486, 500, 538, 578, 633, 642, 673, 696, 729, 758, 784, 792, 802, 838, 859, 868, 883, 896, 911, 914, 944, 955, 969, 989, 996, 1022, 1023, 1037, 1055, 1070, 1094, 1111, 1118, 1133, 1143, 1154, 1162, 1172, 1178, 1186, 1208, 1217, 1240, 1243, 1256, 1276, 1282, 1297, 1307, 1316, 1326, 1330, 1334, 1348, 1356, 1365, 1366, 1381, 1383, 1386, 1388, 1392, 1399, 1403, 1407, 1411, 1419, 1472, 1479, 1482, 1483, 1484, 1488, 1492, 1494, 1498, 1501, 1506, 1511, 1513, 1525, 2998, 3002, 3009, 3014, 3016, 3028, 3032, 3037, 3038, 3041, 3041, 3049, 3054, 3054, 3059, 3064, 3067, 3069, 3077, 3085, 3086, 3090, 3098, 3100, 3109, 3114, 3496, 3575
Zero-point energy: 1113 kJ/mol
Entropy at 298.15 K (vibrations below 60 cm^-1 counted as 60): 527.5 J/(mol K)
Rotational constants (GHz): 0.501, 0.370, 0.273

### CN[C@H]1CC[C@H](C(=O)N[C@H]2[C@H](C)[C@@H]3CCC[C@H]32)[C@]2(NO)O[C@H]12, C16H27N3O3

49
CN[C@H]1CC[C@H](C(=O)N[C@H]2[C@H](C)[C@@H]3CCC[C@H]32)[C@]2(NO)O[C@H]12
C 4.5004 -1.2485 -3.3031
N 3.5934 -2.2797 -2.8123
C 2.6864 -1.8612 -1.7519
C 3.4440 -1.5417 -0.4691
C 2.5123 -0.9485 0.5781
C 2.0172 0.4383 0.1530
C 0.9954 0.9932 1.1425
O 1.2127 2.0028 1.7975
N -0.1327 0.2612 1.2658
C -1.2316 0.7205 2.0807
C -2.0795 1.8769 1.4227
C -2.7739 2.7702 2.4289
C -2.9294 0.7329 0.7888
C -4.3817 0.3434 0.6015
C -4.2688 -1.2172 0.7822
C -2.8759 -1.5447 1.4413
C -2.4956 -0.1611 1.9265
C 1.4778 0.4129 -1.2584
N 1.2713 1.6880 -1.8478
O 0.2502 2.3938 -1.1315
O 0.4945 -0.6209 -1.5010
C 1.7803 -0.7040 -2.1522
H 5.2915 -1.0683 -2.5785
H 4.9705 -1.6053 -4.2164
H 4.0180 -0.2876 -3.5207
H 3.0539 -2.6495 -3.5826
H 2.0225 -2.7071 -1.5527
H 4.2397 -0.8238 -0.6810
H 3.9170 -2.4532 -0.1054
H 3.0217 -0.8514 1.5364
H 1.6623 -1.6142 0.7339
H 2.8520 1.1398 0.1684
H -0.3039 -0.4451 0.5679
H -0.8722 0.9149 3.0894
H -1.5179 2.4691 0.7039
H -3.4653 3.4479 1.9281
H -3.3440 2.1994 3.1629
H -2.0414 3.3700 2.9690
H -2.3815 0.4159 -0.1061
H -4.8141 0.6036 -0.3631
H -5.0087 0.7726 1.3842
H -4.3560 -1.7173 -0.1808
H -5.0791 -1.5880 1.4081
H -2.1787 -1.9092 0.6844
H -2.9634 -2.3048 2.2158
H -3.1253 0.0770 2.7881
H 0.8706 1.5669 -2.7708
H 0.7443 3.0584 -0.6416
H 1.7207 -0.5172 -3.2229

Frequencies (harmonic, cm-1): 12, 29, 46, 60, 76, 94, 115, 120, 132, 136, 154, 179, 194, 209, 216, 236, 248, 258, 285, 297, 323, 331, 353, 373, 376, 422, 437, 449, 488, 514, 540, 563, 592, 596, 615, 649, 697, 723, 744, 764, 768, 773, 820, 832, 849, 854, 867, 901, 907, 921, 930, 965, 970, 978, 985, 991, 1018, 1020, 1030, 1053, 1060, 1072, 1076, 1097, 1112, 1115, 1138, 1147, 1160, 1170, 1173, 1193, 1200, 1210, 1226, 1229, 1240, 1248, 1252, 1267, 1274, 1277, 1290, 1299, 1301, 1310, 1320, 1323, 1340, 1349, 1358, 1368, 1386, 1392, 1394, 1406, 1409, 1412, 1426, 1465, 1466, 1489, 1494, 1498, 1501, 1502, 1504, 1508, 1510, 1518, 1530, 1532, 1562, 1731, 2981, 3003, 3030, 3035, 3036, 3045, 3045, 3050, 3055, 3066, 3079, 3089, 3093, 3093, 3095, 3096, 3102, 3105, 3107, 3110, 3115, 3121, 3132, 3514, 3538, 3598, 3799
Zero-point energy: 1131 kJ/mol
Entropy at 298.15 K (vibrations below 60 cm^-1 counted as 60): 636.8 J/(mol K)
Rotational constants (GHz): 0.524, 0.165, 0.152

### CN[C@H]1CC[C@H](C(=O)N[C@H]2[C@@H](C)[C@H]3CCC[C@@H]32)[C@]2(NO)O[C@H]12, C16H27N3O3

49
CN[C@H]1CC[C@H](C(=O)N[C@H]2[C@@H](C)[C@H]3CCC[C@@H]32)[C@]2(NO)O[C@H]12
C -0.5018 -1.2386 5.8585
N 0.0190 -0.0355 5.2246
C -0.1385 -0.0444 3.7770
C -0.0786 1.3746 3.2351
C 0.0225 1.3602 1.7170
C 1.3698 0.8053 1.2564
C 1.4829 0.5544 -0.2483
O 2.4887 0.0531 -0.7362
N 0.4402 0.9255 -1.0214
C 0.4207 0.5993 -2.4247
C 0.1937 -0.9018 -2.8612
C -0.6080 -1.7271 -1.8765
C -0.5843 -0.2774 -4.0571
C -1.8959 -0.4692 -4.7920
C -2.2668 1.0302 -5.0956
C -1.3738 1.9579 -4.1893
C -0.8660 0.9337 -3.1961
C 1.7113 -0.4789 1.9926
N 3.0843 -0.8288 1.8426
O 3.3520 -2.0836 2.4685
O 0.6940 -1.4874 1.8759
C 0.9569 -0.8954 3.1687
H -1.5535 -1.4338 5.6142
H 0.0778 -2.1033 5.5392
H -0.4019 -1.1527 6.9381
H -0.4609 0.7720 5.6002
H -1.0992 -0.4941 3.4769
H 0.7930 1.8763 3.6643
H -0.9669 1.9261 3.5494
H -0.7866 0.7354 1.3288
H -0.1063 2.3680 1.3206
H 2.1552 1.5267 1.4963
H -0.4205 1.2000 -0.5863
H 1.3203 0.9860 -2.9000
H 1.1083 -1.4252 -3.1297
H -1.5536 -1.2548 -1.6072
H -0.8383 -2.7018 -2.3059
H -0.0452 -1.8892 -0.9565
H 0.1732 0.0227 -4.7899
H -2.6440 -0.9256 -4.1424
H -1.8337 -1.0588 -5.7047
H -3.3232 1.2087 -4.9013
H -2.0959 1.2563 -6.1467
H -0.5521 2.3803 -4.7676
H -1.9487 2.7783 -3.7631
H -1.6987 0.6608 -2.5360
H 3.2738 -0.9561 0.8523
H 4.0479 -1.8569 3.0888
H 1.4574 -1.5714 3.8499

Frequencies (harmonic, cm-1): 13, 25, 36, 51, 65, 103, 120, 121, 138, 144, 180, 192, 202, 216, 224, 226, 242, 264, 271, 292, 317, 328, 362, 378, 415, 432, 454, 463, 485, 501, 528, 533, 559, 579, 611, 627, 681, 688, 734, 757, 780, 800, 815, 828, 836, 867, 882, 905, 919, 933, 953, 975, 981, 986, 994, 1001, 1007, 1028, 1056, 1062, 1065, 1075, 1099, 1104, 1119, 1126, 1142, 1156, 1163, 1175, 1179, 1190, 1198, 1203, 1220, 1229, 1234, 1246, 1253, 1263, 1267, 1272, 1281, 1299, 1302, 1309, 1319, 1321, 1341, 1357, 1365, 1370, 1379, 1384, 1392, 1399, 1408, 1423, 1446, 1463, 1474, 1490, 1494, 1500, 1500, 1504, 1505, 1507, 1509, 1518, 1528, 1530, 1552, 1714, 2930, 2978, 2992, 3009, 3025, 3028, 3033, 3052, 3053, 3056, 3068, 3078, 3085, 3086, 3091, 3096, 3098, 3108, 3111, 3113, 3123, 3129, 3169, 3485, 3526, 3664, 3828
Zero-point energy: 1131 kJ/mol
Entropy at 298.15 K (vibrations below 60 cm^-1 counted as 60): 635.7 J/(mol K)
Rotational constants (GHz): 0.566, 0.133, 0.124

### CO[C@]1(C)CSCN1, C5H11NOS

19
CO[C@]1(C)CSCN1
C 1.2773 1.7009 -0.4116
O 0.7499 0.4859 -0.9162
C 0.1492 -0.3606 0.0451
C 1.1296 -0.8151 1.1114
C -0.3947 -1.5442 -0.7797
S -2.0907 -1.1209 -1.2688
C -2.0066 0.4696 -0.3424
N -0.9722 0.3400 0.6545
H 1.5053 2.3135 -1.2786
H 0.5522 2.2124 0.2208
H 2.1966 1.5347 0.1531
H 0.6465 -1.5174 1.7900
H 1.4914 0.0290 1.6938
H 1.9759 -1.3137 0.6429
H 0.2338 -1.6983 -1.6525
H -0.4123 -2.4495 -0.1767
H -1.7476 1.2636 -1.0367
H -2.9697 0.6743 0.1147
H -1.3137 -0.2043 1.4371

Frequencies (harmonic, cm-1): 64, 92, 171, 222, 252, 285, 329, 370, 415, 494, 577, 608, 704, 771, 781, 804, 873, 919, 939, 986, 1077, 1100, 1121, 1154, 1186, 1194, 1213, 1233, 1275, 1301, 1314, 1412, 1458, 1471, 1484, 1496, 1497, 1503, 1516, 1527, 3026, 3049, 3075, 3091, 3099, 3127, 3139, 3143, 3146, 3154, 3527
Zero-point energy: 429 kJ/mol
Entropy at 298.15 K (vibrations below 60 cm^-1 counted as 60): 383.5 J/(mol K)
Rotational constants (GHz): 2.878, 1.359, 1.227

### C[S@](=O)N[C@H](C(=O)O)c1cccs1, C7H9NO3S2

22
C[S@](=O)N[C@H](C(=O)O)c1cccs1
C -1.1061 -3.4221 -0.1510
S -0.7837 -1.9051 -1.0452
O -0.0211 -2.2880 -2.2456
N 0.2462 -1.2969 0.1438
C 0.8167 -0.0031 -0.2154
C 2.1163 0.1506 0.5625
O 2.6223 -0.7187 1.2210
O 2.6571 1.3614 0.3852
C -0.1491 1.1115 0.0463
C -0.3162 2.2595 -0.6742
C -1.2770 3.1321 -0.0953
C -1.8143 2.6204 1.0509
S -1.1686 1.0813 1.4301
H -1.7505 -4.0230 -0.7864
H -1.5947 -3.1927 0.7919
H -0.1592 -3.9372 0.0050
H 0.9881 -1.9513 0.3834
H 1.1081 0.0410 -1.2733
H 3.4866 1.3700 0.8793
H 0.2342 2.4708 -1.5786
H -1.5616 4.0846 -0.5137
H -2.5733 3.0548 1.6791

Frequencies (harmonic, cm-1): 22, 38, 52, 54, 86, 124, 164, 210, 245, 272, 320, 361, 380, 429, 485, 514, 550, 588, 626, 640, 669, 714, 715, 726, 756, 802, 841, 864, 878, 918, 939, 958, 1003, 1063, 1098, 1115, 1145, 1185, 1222, 1239, 1305, 1324, 1336, 1381, 1402, 1431, 1457, 1473, 1482, 1584, 1813, 2992, 3048, 3153, 3172, 3213, 3227, 3253, 3469, 3772
Zero-point energy: 420 kJ/mol
Entropy at 298.15 K (vibrations below 60 cm^-1 counted as 60): 490.5 J/(mol K)
Rotational constants (GHz): 0.810, 0.491, 0.382